Bond lengths and angles of C=C(/C=C/c1ccc(C#N)cc1)C(C)C, calculated (gas phase, atoms numbered as in the SMILES, hydrogens last):

{"bond": "C1=C2", "length_angstrom": 1.344}
{"bond": "C2-C3", "length_angstrom": 1.461}
{"bond": "C3=C4", "length_angstrom": 1.345}
{"bond": "C4-C5", "length_angstrom": 1.463}
{"bond": "C5:C6", "length_angstrom": 1.402}
{"bond": "C6:C7", "length_angstrom": 1.383}
{"bond": "C7:C8", "length_angstrom": 1.398}
{"bond": "C8-C9", "length_angstrom": 1.433}
{"bond": "C9#N10", "length_angstrom": 1.158}
{"bond": "C8:C11", "length_angstrom": 1.394}
{"bond": "C11:C12", "length_angstrom": 1.386}
{"bond": "C2-C13", "length_angstrom": 1.512}
{"bond": "C13-C14", "length_angstrom": 1.523}
{"bond": "C13-C15", "length_angstrom": 1.532}
{"bond": "C12:C5", "length_angstrom": 1.399}
{"bond": "C1-H16", "length_angstrom": 1.079}
{"bond": "C1-H17", "length_angstrom": 1.082}
{"bond": "C3-H18", "length_angstrom": 1.084}
{"bond": "C4-H19", "length_angstrom": 1.083}
{"bond": "C6-H20", "length_angstrom": 1.080}
{"bond": "C7-H21", "length_angstrom": 1.080}
{"bond": "C11-H22", "length_angstrom": 1.080}
{"bond": "C12-H23", "length_angstrom": 1.082}
{"bond": "C13-H24", "length_angstrom": 1.094}
{"bond": "C14-H25", "length_angstrom": 1.090}
{"bond": "C14-H26", "length_angstrom": 1.089}
{"bond": "C14-H27", "length_angstrom": 1.089}
{"bond": "C15-H28", "length_angstrom": 1.088}
{"bond": "C15-H29", "length_angstrom": 1.090}
{"bond": "C15-H30", "length_angstrom": 1.090}

{"angle": "C1-C2-C3", "value_degrees": 118.0}
{"angle": "C1-C2-C13", "value_degrees": 122.8}
{"angle": "C3-C2-C13", "value_degrees": 119.2}
{"angle": "C2-C3-C4", "value_degrees": 126.1}
{"angle": "C3-C4-C5", "value_degrees": 125.9}
{"angle": "C4-C5-C6", "value_degrees": 123.3}
{"angle": "C4-C5-C12", "value_degrees": 118.6}
{"angle": "C6-C5-C12", "value_degrees": 118.2}
{"angle": "C5-C6-C7", "value_degrees": 121.0}
{"angle": "C6-C7-C8", "value_degrees": 120.0}
{"angle": "C7-C8-C9", "value_degrees": 120.0}
{"angle": "C7-C8-C11", "value_degrees": 119.8}
{"angle": "C9-C8-C11", "value_degrees": 120.2}
{"angle": "C8-C9-N10", "value_degrees": 179.9}